**Effects of one substituent, calculated (gas phase, 298.15 K, ±2 kJ/mol)**

Bond dissociation enthalpy

substituent: molecule; product; bond dissociation enthalpy (kJ/mol)
- methyl: CCC(O)CC; CCC([O])CC + [H]; 441
- isopropyl: CCC(O)CC(C)C; CCC([O])CC(C)C + [H]; 443
- vinyl: C=CCC(O)CC; C=CCC([O])CC + [H]; 448
- trifluoromethyl: CCC(O)CC(F)(F)F; CCC([O])CC(F)(F)F + [H]; 451
- aminomethyl: CCC(O)CCN; CCC([O])CCN + [H]; 454

- chloro: O=C(O)Cc1cccc(CCl)c1; O=C(O)Cc1[c]ccc(CCl)c1 + [H]; 472
- phenoxy: O=C(O)Cc1cccc(COc2ccccc2)c1; O=C(O)Cc1[c]ccc(COc2ccccc2)c1 + [H]; 473
- nitro: O=C(O)Cc1cccc(C[N+](=O)[O-])c1; O=C(O)Cc1[c]ccc(C[N+](=O)[O-])c1 + [H]; 473
- H: Cc1cccc(CC(=O)O)c1; Cc1cc[c]c(CC(=O)O)c1 + [H]; 473
- ethyl: CCCc1cccc(CC(=O)O)c1; CCCc1cc[c]c(CC(=O)O)c1 + [H]; 474

Proton affinity

substituent: molecule; product; proton affinity (kJ/mol)
- nitro: O=[N+]([O-])PCCc1ccccc1; O=[N+]([O-])[PH2+]CCc1ccccc1; 799
- H: PCCc1ccccc1; [PH3+]CCc1ccccc1; 886
- propargyl: C#CCPCCc1ccccc1; C#CC[PH2+]CCc1ccccc1; 922
- phenyl: c1ccc(CCPc2ccccc2)cc1; c1ccc(CC[PH2+]c2ccccc2)cc1; 943
- trimethylsilyl: C[Si](C)(C)PCCc1ccccc1; C[Si](C)(C)[PH2+]CCc1ccccc1; 956